Calculated positions (Å), displacements from the relaxed shape (Å), forces (meV/Å, ±9) and work on the way back, half of force times distance (meV), a distorted molecule. Atoms in the order of the SMILES, hydrogens last

# FCCBc1ccccc1

atom x y z dx dy dz Fx Fy Fz work
F1 1.215 4.164 1.319 0.000 0.000 0.000 -29 -99 -40 0
C2 0.601 2.981 1.725 0.000 0.000 0.000 -90 -79 121 0
C3 0.583 1.977 0.602 0.000 0.000 0.000 623 863 -823 0
B4 -0.043 0.626 0.874 0.043 0.016 -0.110 -1555 -494 4015 258
C5 -0.220 -0.566 -0.006 0.000 0.000 0.000 203 -652 -1357 0
C6 0.255 -0.500 -1.326 0.000 0.000 0.000 -32 -236 -190 0
C7 0.119 -1.573 -2.195 0.000 0.000 0.000 3 -37 -48 0
C8 -0.500 -2.742 -1.758 0.000 0.000 0.000 41 19 -92 0
C9 -0.978 -2.837 -0.456 0.000 0.000 0.000 -1 86 83 0
C10 -0.837 -1.757 0.408 0.000 0.000 0.000 -18 48 109 0
H11 1.157 2.609 2.584 0.000 0.000 0.000 -2 -18 -2 0
H12 -0.409 3.237 2.045 0.000 0.000 0.000 11 -16 -6 0
H13 0.064 2.403 -0.262 0.000 0.000 0.000 85 158 -93 0
H14 1.607 1.792 0.261 0.000 0.000 0.000 99 152 -83 0
H15 -0.522 0.451 2.089 0.000 0.000 0.000 645 254 -1611 0
H16 0.737 0.406 -1.674 0.000 0.000 0.000 -6 -11 2 0
H17 0.490 -1.505 -3.208 0.000 0.000 0.000 3 -9 -21 0
H18 -0.608 -3.579 -2.435 0.000 0.000 0.000 5 23 19 0
H19 -1.458 -3.745 -0.120 0.000 0.000 0.000 9 16 4 0
H20 -1.210 -1.828 1.421 0.000 0.000 0.000 6 28 15 0

Sum of the work: 258 meV. Energy above the relaxed shape: 274 meV